Conformers, calculated (gas phase, atoms numbered as in the SMILES, hydrogens last, from a machine-learned potential, ±0.4 kJ/mol)

O=C(O)n1nnc(CSc2cn(CSc3ccccn3)cn2)n1

conformer,shape,ΔE (kJ/mol)
1,O1-C2-O3-H24 179°; O1-C2-N4-N5 -2°; N6-C7-C8-S9 -85°; C7-C8-S9-C10 -64°; C8-S9-C10-C11 117°; hydrogen bond O3-H···N23 2.02 Å,0.0
2,O1-C2-O3-H24 -180°; O1-C2-N4-N5 -3°; N6-C7-C8-S9 -99°; C7-C8-S9-C10 66°; C8-S9-C10-C11 -110°; hydrogen bond O3-H···N23 2.01 Å,5.7
3,O1-C2-O3-H24 178°; O1-C2-N4-N5 -176°; N6-C7-C8-S9 107°; C7-C8-S9-C10 -57°; C8-S9-C10-C11 108°; hydrogen bond O3-H···N5 2.00 Å,10.9
4,O1-C2-O3-H24 -1°; O1-C2-N4-N5 -5°; N6-C7-C8-S9 -70°; C7-C8-S9-C10 -60°; C8-S9-C10-C11 114°,15.7
5,O1-C2-O3-H24 180°; O1-C2-N4-N5 -2°; N6-C7-C8-S9 -159°; C7-C8-S9-C10 67°; C8-S9-C10-C11 179°; hydrogen bond O3-H···N23 2.00 Å,25.2

O=C(O)n1nnc(/N=C/c2ccc(C(F)F)nc2)c1[C@H](O)F

conformer,shape,ΔE (kJ/mol)
1,O1-C2-O3-H23 -178°; O1-C2-N4-N5 174°; N6-C7-N8-C9 4°; N8-C9-C10-C11 1°; C12-C13-C14-F15 -43°; hydrogen bond O3-H···N5 1.97 Å; hydrogen bond O21-H···O1 1.87 Å,0.0
2,O1-C2-O3-H23 179°; O1-C2-N4-N5 -178°; N6-C7-N8-C9 -7°; N8-C9-C10-C11 -2°; C12-C13-C14-F15 -64°; hydrogen bond O3-H···N5 1.98 Å; hydrogen bond O21-H···N8 2.00 Å,2.4
3,O1-C2-O3-H23 179°; O1-C2-N4-N5 -177°; N6-C7-N8-C9 -3°; N8-C9-C10-C11 -179°; C12-C13-C14-F15 -65°; hydrogen bond O3-H···N5 1.98 Å; hydrogen bond O21-H···N8 2.01 Å,5.4
4,O1-C2-O3-H23 0°; O1-C2-N4-N5 -175°; N6-C7-N8-C9 -4°; N8-C9-C10-C11 0°; C12-C13-C14-F15 -69°; hydrogen bond O21-H···N8 1.97 Å,11.8

O=C(O)n1nnc(NC(F)(F)F)n1

conformer,shape,ΔE (kJ/mol)
1,O1-C2-O3-H14 -180°; O1-C2-N4-N5 0°; N6-C7-N8-C9 160°; C7-N8-C9-F10 -54°; hydrogen bond O3-H···N13 2.03 Å,0.0
2,O1-C2-O3-H14 -180°; O1-C2-N4-N5 -179°; N6-C7-N8-C9 -159°; C7-N8-C9-F10 -68°; hydrogen bond O3-H···N5 2.03 Å,2.0
3,O1-C2-O3-H14 -180°; O1-C2-N4-N5 179°; N6-C7-N8-C9 -28°; C7-N8-C9-F10 70°; hydrogen bond O3-H···N5 2.03 Å,3.3
4,O1-C2-O3-H14 0°; O1-C2-N4-N5 -179°; N6-C7-N8-C9 -159°; C7-N8-C9-F10 -67°,5.5
5,O1-C2-O3-H14 0°; O1-C2-N4-N5 -1°; N6-C7-N8-C9 159°; C7-N8-C9-F10 -54°,5.8